**Computed geometry (isolated molecules, Å, at the energy minimum)**

COC(=O)C[C@H](C)C[C@H](C)[C@@H]1CC[C@H]2CCNCN[C@H]2S1, C16H30N2O2S:

Rotational constants (GHz): 0.464, 0.145, 0.128

51
C16H30N2O2S
H 0.5218 -2.4815 -3.0526
H 3.1192 -0.0450 -1.4059
H -1.9663 0.6863 -1.3781
H 0.1617 -2.0155 4.8037
H -1.5184 -1.5631 -1.8049
H 0.3227 -2.6361 2.7312
H 0.0152 -0.6306 1.5226
C -0.9020 -1.1437 -1.0036
C 2.7714 4.2483 -0.6784
H 3.3258 5.0908 -1.0747
H 0.1463 1.1066 -2.1076
O 1.7876 1.8777 -0.2149
H -1.7729 0.4830 2.3898
N -0.5588 -2.1636 2.8739
H 0.9836 -3.0555 -1.4451
H 1.1319 1.4632 -4.9080
O 3.1609 3.1234 -1.4746
C -1.5535 0.1637 -0.5142
C 1.8211 1.7104 -4.1008
H -0.0971 -0.0588 -3.3950
H -3.8709 -1.1974 4.7954
C -3.1755 -1.0866 2.7601
S -0.9673 -2.4206 0.3077
C 1.9363 0.5446 -3.1250
H 2.7872 1.9592 -4.5397
H -4.1253 -0.6030 2.5123
H -3.2547 0.8373 0.6296
C -0.6010 -1.5330 4.1941
H 2.1255 -2.1291 -2.4111
H 2.3146 -0.3188 -3.6767
C -2.0897 -0.4452 1.8988
C -2.6481 -0.0634 0.5211
H 1.7008 4.4174 -0.7622
C 2.5707 1.9665 -1.1302
C 2.9824 0.8351 -2.0321
H 1.1378 -0.6549 -0.6765
C 0.5247 -0.9409 -1.5364
H 3.9329 1.0825 -2.5014
H -2.1067 -2.6576 4.8736
H -2.7856 0.1393 4.4745
C 1.0734 -2.2265 -2.1442
H 3.0226 4.0775 0.3650
H -0.3618 -0.4644 4.1478
C -2.9587 -0.9210 4.2657
H -3.2770 -2.1426 2.4974
C 0.5584 0.2017 -2.5559
N -1.8683 -1.6735 4.8710
H -0.7822 0.8162 -0.0950
C -0.8237 -1.3046 1.7360
H 1.4427 2.6037 -3.6014
H -3.3136 -0.8580 0.1748

COC(=O)C[C@H](C)C[C@@H](C)[C@H]1CC[C@@H]2CCNCN[C@@H]2S1, C16H30N2O2S:

Rotational constants (GHz): 0.685, 0.109, 0.105

51
C16H30N2O2S
H -0.1669 0.2424 -2.5698
O 4.3646 1.7177 1.6735
C -2.8006 -0.1223 -0.4768
H -0.4433 -2.1630 -1.9262
H 1.5750 -0.7698 0.4921
H -4.0475 -2.3627 -3.4813
H 1.0997 -0.3439 -1.5181
H -4.4207 1.0444 -2.3167
H -0.5509 0.1062 1.3161
H 1.6909 -0.9975 4.2155
C -0.7812 -1.3591 -1.2694
C 1.2673 -0.8716 3.2189
H 0.8809 2.7954 1.3432
C 0.0733 2.1274 1.6510
H 3.6094 -1.3911 1.7324
H 6.2795 1.3568 -0.0431
H -4.1847 -0.8716 -4.3841
C -2.6179 -0.8492 -2.9320
H -0.8776 2.6240 1.4687
H -2.7843 -2.1084 -1.2004
C 4.5293 0.5256 1.7342
C -4.9294 0.2896 -1.7089
H 3.9149 -0.7066 3.3122
C 2.1246 0.0628 2.3740
H 0.1665 1.9656 2.7238
H -1.8947 -1.3529 -3.5798
N -5.1255 -0.8890 -2.5153
N -4.2361 0.0041 -0.4504
H 6.9534 1.5113 1.5859
H -2.4940 -0.4399 0.5208
H 2.1654 1.0428 2.8506
C -4.0141 -1.2765 -3.3835
C -0.2539 1.0506 -0.5938
C 3.5522 -0.4662 2.3090
H -2.4816 0.2193 -3.1037
H 1.2020 -1.8589 2.7558
H -4.5049 0.6748 0.2576
O 5.6513 -0.0835 1.3146
H 0.2862 1.9343 -0.9466
C -2.2899 -1.1687 -1.4720
C 0.0368 -0.1023 -1.5551
H -5.3704 -1.6489 -1.8972
C 0.1540 0.8159 0.8751
H -0.5946 -1.6939 -0.2445
H 7.4888 0.1740 0.5298
H -5.9014 0.6942 -1.4281
C 1.5634 0.2194 0.9597
C 6.6558 0.8058 0.8146
H 0.2536 -0.4907 3.3355
H 2.2391 0.8570 0.3805
S -2.0117 1.5268 -0.7483